Geometry, computed (isolated molecules, Å, at the energy minimum)

**C=CC[P@H]SC, C4H9PS**

Rotational constants (GHz): 2.981, 1.661, 1.260

15
C=CC[P@H]SC C4H9PS
P 0.3146 -1.7155 -0.0349
H -0.4660 -1.3425 -2.2775
H 0.0572 -0.8610 2.8508
C -1.0521 0.3906 -1.1652
H -1.5047 2.4033 -0.7404
C -0.7530 1.6823 -1.0271
C -0.0582 -0.6633 -1.5240
C 0.5282 0.0086 2.4014
H -2.0648 0.0556 -0.9690
H 1.3320 -2.4889 -0.6352
H 0.8589 -0.2217 -1.9103
H 0.2504 2.0459 -1.2043
H -0.2259 0.6999 2.0367
S 1.6340 -0.5005 1.0570
H 1.1493 0.5070 3.1419

**FC(F)(F)Oc1ncc(N/C=C/[C@]23CCC[C@H]2C3)o1, C12H13F3N2O2**

Rotational constants (GHz): 1.625, 0.101, 0.099

32
FC(F)(F)Oc1ncc(N/C=C/[C@]23CCC[C@H]2C3)o1 C12H13F3N2O2
C -2.0261 1.5281 -3.7507
C 0.6248 -1.6311 3.3943
C 1.8886 -2.4602 3.4533
H -0.3243 -2.0942 3.6252
H 0.5248 -0.2723 -0.5092
H 1.9401 -1.5998 0.7055
H 2.2281 -2.6495 4.4722
C -0.3981 -0.2126 0.0518
F -3.6316 2.3311 -6.6492
H 3.4115 -0.9270 3.2771
C 0.7354 -0.6882 2.2094
F -2.5545 3.6998 -5.3929
H 2.5617 -0.0265 1.2069
C 2.9131 -1.6560 2.6392
C 0.7669 -0.1564 3.6254
C 2.0838 -0.9397 1.5648
H 1.6969 0.2293 4.0190
N -1.5302 -0.0266 -0.7539
O -2.4283 0.6891 -2.7843
H 0.3855 2.0391 -1.8387
H -1.3867 -0.2703 1.8937
C -0.4354 -0.3681 1.3779
N -0.9224 2.1408 -3.5729
O -2.9078 1.5866 -4.7702
C -0.5155 1.6886 -2.3048
C -1.4277 0.8074 -1.8405
H 1.7044 -3.4264 2.9801
H -0.1142 0.3772 3.9508
F -1.5065 2.1295 -6.4180
H -2.4152 -0.0007 -0.2718
C -2.6297 2.4450 -5.7990
H 3.6888 -2.2862 2.2095

**C=C/C=C(/C)C(=O)c1ccc(C#N)cc1, C13H11NO**

Rotational constants (GHz): 1.050, 0.349, 0.296

26
C=C/C=C(/C)C(=O)c1ccc(C#N)cc1 C13H11NO
H -1.3608 1.4044 2.2927
H 2.4490 -3.4096 -0.6215
C -1.4663 -0.5070 0.4640
H -2.1245 -3.0465 -1.7811
H -2.8056 -1.4128 -1.8278
C 1.6110 4.2984 0.3108
C -1.1854 -1.6655 -0.4402
C 2.3666 -2.5936 0.0842
H 3.2458 -2.3360 0.6552
N 2.2213 5.2823 0.2852
C 0.0318 2.8050 1.4421
C -2.3859 -2.1812 -1.1769
H 0.0991 -3.1412 -1.1508
C -0.6145 0.7234 0.4101
H 0.2782 0.2985 -1.4964
H -0.0241 3.5108 2.2576
C -0.7047 1.6332 1.4655
H 1.5723 2.4112 -1.5639
H 1.1615 -1.1282 0.9660
O -2.4283 -0.5446 1.2086
C 0.8532 3.0804 0.3443
C 0.2093 1.0025 -0.6799
C 0.0139 -2.2728 -0.5045
C 0.9386 2.1824 -0.7200
C 1.2125 -1.9332 0.2446
H -3.1641 -2.4604 -0.4679

**O=C(NCc1ccccc1)Nc1ccc(F)cc1, C14H13FN2O**

Rotational constants (GHz): 0.677, 0.236, 0.189

31
O=C(NCc1ccccc1)Nc1ccc(F)cc1 C14H13FN2O
H -1.1436 -0.9625 -1.3370
H 0.5486 0.0152 3.1789
C -0.6690 1.2479 1.9195
H -3.9765 0.7524 1.3296
C 2.0537 -0.7120 -2.4427
H 0.0530 0.3737 -0.0171
C 2.0338 0.7939 0.1754
C -0.3796 -1.9322 -3.0852
C 0.7435 -2.1241 -3.8678
O 3.1879 0.6057 -0.1614
H -3.5744 -1.1238 2.8939
H -1.3101 -2.4125 -3.3475
H 2.5461 1.9631 1.6798
C -2.7656 -0.4604 2.6229
N 0.9348 0.3244 -0.5004
H 0.1558 2.7610 0.6582
H 2.8078 -1.7041 -4.1987
H -2.1193 2.2564 0.7029
H 2.9901 -0.2476 -2.1860
F 0.6537 -2.9135 -4.9544
C -1.9449 1.4416 1.3947
C -2.9918 0.5933 1.7461
C -0.4477 0.1837 2.7936
C -0.2756 -1.1201 -1.9652
H 0.6198 2.8943 2.3466
N 1.7251 1.5093 1.3182
H -1.3089 -1.4869 3.8212
C 0.9347 -0.5059 -1.6353
C -1.4907 -0.6639 3.1445
C 1.9518 -1.5295 -3.5639
C 0.4572 2.1833 1.5370